## Calculated enthalpies of isomers (isolated molecules, 298.15 K, machine-learned potential, ±0.3 kcal/mol)

### C12H11NO3

isomer	enthalpy above the lowest of these (kcal/mol)
N#Cc1ccc([C@@H](C[C@H]2CO2)C(=O)O)cc1	0.0
N#Cc1ccc([C@@H](C[C@@H]2CO2)C(=O)O)cc1	0.0

### C12H11NO

isomer	enthalpy above the lowest of these (kcal/mol)
C#CC(=C)CO/C=C\c1ccncc1	0.0
C#CC(=C)CO/C=C/c1ccncc1	0.3

### C5H7N3OS

isomer	enthalpy above the lowest of these (kcal/mol)
CC(=O)Nc1nc(S)c[nH]1	0.0
CC(=O)Nc1c[nH]c(S)n1	3.7
CN[C@@H]1S[C@]1(C#N)C(N)=O	28.2
CC#CNC(=S)NC(N)=O	31.4
C[C@@H]1Oc2nnsc2[C@H]1N	51.5
C#CNC(=S)NNC(C)=O	66.7